## Conformers (calculated, isolated molecules, atoms numbered as in the SMILES, hydrogens last, from a machine-learned potential, ±0.004 eV)

### NCSSCCF

conformer: shape | ΔE (eV)
1: H8-N1-C2-S3 64°; N1-C2-S3-S4 -57°; C2-S3-S4-C5 -94°; S3-S4-C5-C6 55°; S4-C5-C6-F7 58° | 0.000
2: H8-N1-C2-S3 -62°; N1-C2-S3-S4 69°; C2-S3-S4-C5 -106°; S3-S4-C5-C6 61°; S4-C5-C6-F7 61° | 0.015
3: H8-N1-C2-S3 -57°; N1-C2-S3-S4 -60°; C2-S3-S4-C5 -87°; S3-S4-C5-C6 -71°; S4-C5-C6-F7 -66° | 0.025
4: H8-N1-C2-S3 -61°; N1-C2-S3-S4 -177°; C2-S3-S4-C5 -88°; S3-S4-C5-C6 -72°; S4-C5-C6-F7 178° | 0.055
5: H8-N1-C2-S3 60°; N1-C2-S3-S4 -176°; C2-S3-S4-C5 -95°; S3-S4-C5-C6 56°; S4-C5-C6-F7 61° | 0.074

### CC(=O)O/N=C/C=C\[Si](C)(C)C

1: C1-C2-O4-N5 0°; C2-O4-N5-C6 -180°; N5-C6-C7-C8 -180°; C7-C8-Si9-C10 180° | 0.000
2: C1-C2-O4-N5 1°; C2-O4-N5-C6 -180°; N5-C6-C7-C8 180°; C7-C8-Si9-C10 8° | 0.013
3: C1-C2-O4-N5 180°; C2-O4-N5-C6 180°; N5-C6-C7-C8 180°; C7-C8-Si9-C10 61° | 0.017
4: C1-C2-O4-N5 178°; C2-O4-N5-C6 179°; N5-C6-C7-C8 180°; C7-C8-Si9-C10 61° | 0.017
5: C1-C2-O4-N5 -177°; C2-O4-N5-C6 -174°; N5-C6-C7-C8 -179°; C7-C8-Si9-C10 -178° | 0.019

### CC(=O)O/N=C\C=C\[Si](C)(C)C

1: C1-C2-O4-N5 0°; C2-O4-N5-C6 -180°; N5-C6-C7-C8 179°; C7-C8-Si9-C10 -2° | 0.000
2: C1-C2-O4-N5 -178°; C2-O4-N5-C6 -177°; N5-C6-C7-C8 179°; C7-C8-Si9-C10 118° | 0.038
3: C1-C2-O4-N5 180°; C2-O4-N5-C6 180°; N5-C6-C7-C8 -180°; C7-C8-Si9-C10 179° | 0.088